# Tautomeric equilibria, calculated (isolated molecules, 298.15 K, ±0.4 kcal/mol)

tautomer A: tautomer B | ΔH (A to B) (kcal/mol) | ΔG (A to B) (kcal/mol) | B at equilibrium (%)
N#CCNC(=O)CC(N)=O: N#CCNC(O)=CC(=N)O | 23.5 | 24.5 | <1
N#CCNC(=O)CC(N)=O: N#CCN=C(O)C=C(N)O | 22.6 | 23.7 | <1
N#CCNC(=O)CC(N)=O: N#CCNC(O)=CC(N)=O | 9.2 | 10.0 | <1
N#CCNC(=O)CC(N)=O: N#CCNC(=O)C=C(N)O | 8.0 | 8.9 | <1
N#CCNC(=O)CC1CC1: N#CCN=C(O)CC1CC1 | 12.8 | 13.1 | <1
N#CCNC(=O)CC1CC1: N#CCNC(O)=CC1CC1 | 22.0 | 22.4 | <1
N#CCNC(=O)CC=O: N#CCNC(O)=CC=O | 4.6 | 5.7 | <1
N#CCNC(=O)CC=O: N#CCNC(=O)C=CO | -1.9 | -1.0 | 84
N#CCNC(=O)CC=O: N#CCN=C(O)CC=O | 12.0 | 12.4 | <1
N#CCNC(=O)CC=O: N#CCN=C(O)C=CO | 11.0 | 12.2 | <1
N#CCNC(=O)CCO: N#CCNC(O)=CCO | 22.8 | 23.0 | <1
N#CCNC(=O)CCO: N#CCN=C(O)CCO | 11.4 | 11.9 | <1